Reaction energies, computed (isolated molecules, 298.15 K, ±0.03 eV):

reaction: ΔH (eV)
CC(=O)Nc1ncc(F)cn1 + nitric acid (O[N+](=O)[O-]) ⇌ CC(=O)Nc1ncc(F)c([N+](=O)[O-])n1 + water (O): -0.920
CC(=O)Nc1ncc(F)cn1 + water (O) ⇌ acetic acid (CC(=O)O) + Nc1ncc(F)cn1: -0.131
CC(=O)Nc1ncc(F)cn1 + chlorine (ClCl) ⇌ O=C(CCl)Nc1ncc(F)cn1 + hydrogen chloride (Cl): -1.028
CC(=O)Nc1ncc(F)cn1 + methane (C) ⇌ ethane (CC) + O=CNc1ncc(F)cn1: 0.302